Vibrations, computed (gas phase, harmonic)

**CC(=O)[C@@H](O)[C@H](O)Cc1ccc([N+](=O)[O-])cc1, C11H13NO5**

Frequencies (harmonic, cm-1): 26, 36, 39, 59, 84, 94, 127, 153, 165, 223, 244, 260, 294, 330, 369, 399, 410, 419, 432, 451, 502, 529, 545, 567, 615, 641, 664, 705, 716, 766, 812, 830, 856, 870, 878, 912, 967, 985, 987, 1001, 1024, 1036, 1074, 1103, 1120, 1134, 1145, 1189, 1198, 1221, 1235, 1258, 1283, 1333, 1345, 1346, 1360, 1381, 1386, 1399, 1424, 1442, 1451, 1478, 1487, 1496, 1535, 1585, 1650, 1654, 1770, 2998, 3047, 3061, 3069, 3117, 3121, 3166, 3180, 3190, 3233, 3234, 3672, 3790
Zero-point energy: 6.409 eV
Entropy at 298.15 K (vibrations below 60 cm^-1 counted as 60): 540.6 J/(mol K)
Rotational constants (GHz): 0.964, 0.208, 0.202

**COC(=O)CS(=O)(=O)NCN(C)C, C6H14N2O4S**

Frequencies (harmonic, cm-1): 26, 32, 42, 72, 102, 116, 154, 175, 202, 212, 244, 263, 289, 306, 327, 390, 407, 418, 451, 495, 529, 557, 634, 651, 744, 799, 853, 864, 898, 944, 1009, 1042, 1046, 1074, 1090, 1123, 1138, 1186, 1192, 1198, 1220, 1233, 1253, 1332, 1346, 1377, 1402, 1412, 1444, 1449, 1463, 1471, 1482, 1487, 1492, 1498, 1502, 1506, 1514, 1530, 1780, 2972, 2992, 3060, 3072, 3076, 3088, 3090, 3122, 3126, 3133, 3157, 3165, 3191, 3568
Zero-point energy: 6.032 eV
Entropy at 298.15 K (vibrations below 60 cm^-1 counted as 60): 513.7 J/(mol K)
Rotational constants (GHz): 1.384, 0.393, 0.341

**N/N=C/c1ccc(C(F)(F)F)cc1, C8H7F3N2**

Frequencies (harmonic, cm-1): 10, 53, 112, 112, 168, 208, 266, 281, 385, 399, 410, 428, 442, 473, 519, 585, 605, 644, 679, 720, 754, 780, 850, 864, 885, 936, 979, 1001, 1035, 1090, 1118, 1139, 1175, 1199, 1205, 1253, 1262, 1335, 1342, 1358, 1427, 1447, 1559, 1619, 1656, 1666, 1680, 3048, 3180, 3204, 3210, 3218, 3470, 3638
Zero-point energy: 3.911 eV
Entropy at 298.15 K (vibrations below 60 cm^-1 counted as 60): 442.9 J/(mol K)
Rotational constants (GHz): 2.646, 0.327, 0.306

**N/N=C\c1ccc(C(F)(F)F)cc1, C8H7F3N2**

Frequencies (harmonic, cm-1): 6, 52, 85, 134, 180, 220, 286, 319, 363, 401, 411, 451, 496, 544, 577, 586, 617, 643, 709, 744, 757, 795, 845, 863, 871, 905, 987, 1008, 1037, 1080, 1092, 1131, 1180, 1205, 1209, 1225, 1318, 1326, 1346, 1358, 1398, 1445, 1555, 1619, 1656, 1666, 1676, 3162, 3185, 3202, 3212, 3215, 3460, 3626
Zero-point energy: 3.933 eV
Entropy at 298.15 K (vibrations below 60 cm^-1 counted as 60): 438.9 J/(mol K)
Rotational constants (GHz): 2.214, 0.372, 0.343

**CC(=O)Nc1cc(C(C)(C)C)n[nH]1, C9H15N3O**

Frequencies (harmonic, cm-1): 15, 30, 56, 93, 119, 148, 216, 236, 263, 286, 292, 302, 332, 359, 371, 400, 454, 478, 491, 565, 605, 624, 642, 709, 735, 780, 800, 852, 950, 958, 965, 966, 992, 1020, 1049, 1057, 1060, 1065, 1138, 1166, 1251, 1256, 1263, 1277, 1317, 1396, 1397, 1404, 1417, 1425, 1452, 1479, 1483, 1494, 1495, 1497, 1506, 1509, 1514, 1541, 1564, 1647, 1743, 3027, 3027, 3032, 3060, 3100, 3103, 3105, 3109, 3124, 3128, 3144, 3153, 3265, 3644, 3662
Zero-point energy: 6.487 eV
Entropy at 298.15 K (vibrations below 60 cm^-1 counted as 60): 487.2 J/(mol K)
Rotational constants (GHz): 2.362, 0.360, 0.336

**c1ccc(O[C@@H]2CC[C@H]3CCCCC[C@@H]3N2)cc1, C16H23NO**

Frequencies (harmonic, cm-1): 29, 45, 59, 100, 119, 157, 182, 214, 242, 257, 278, 303, 342, 360, 372, 404, 420, 454, 490, 503, 516, 546, 557, 603, 619, 657, 705, 754, 764, 774, 796, 836, 838, 838, 874, 890, 901, 909, 952, 971, 978, 987, 997, 1014, 1020, 1031, 1045, 1047, 1072, 1092, 1104, 1105, 1127, 1132, 1155, 1165, 1170, 1176, 1194, 1211, 1221, 1228, 1250, 1258, 1274, 1298, 1305, 1315, 1328, 1333, 1344, 1354, 1362, 1371, 1377, 1383, 1386, 1391, 1398, 1405, 1415, 1434, 1486, 1486, 1489, 1491, 1496, 1498, 1507, 1511, 1513, 1533, 1634, 1652, 2884, 2920, 3003, 3011, 3013, 3021, 3024, 3027, 3032, 3052, 3054, 3058, 3065, 3073, 3074, 3081, 3109, 3182, 3189, 3203, 3208, 3213, 3512
Zero-point energy: 9.992 eV
Entropy at 298.15 K (vibrations below 60 cm^-1 counted as 60): 518.9 J/(mol K)
Rotational constants (GHz): 1.003, 0.197, 0.175